## Calculated reaction enthalpies from bond strengths (gas phase, 298.15 K, bond dissociation enthalpies in kJ/mol, machine-learned potential, ±2 kJ/mol)

CCc1ccc2nc(Br)[nH]c2c1 + hydrogen fluoride (F) -> CCc1ccc2nc(F)[nH]c2c1 + hydrogen bromide (Br)
Broken: C-Br in CCc1ccc2nc(Br)[nH]c2c1 349.2, F-H in hydrogen fluoride (F) 570.3
Formed: C-F in CCc1ccc2nc(F)[nH]c2c1 543.3, Br-H in hydrogen bromide (Br) 364.7
ΔH = 919.5 - 908.0 = 11.5 kJ/mol

Fc1ccc(CCC(Br)OC(F)(F)F)cc1 + chlorine (ClCl) -> Fc1ccc(Cl)cc1 + FC(F)(F)OC(Br)CCCl
Broken: C-C in Fc1ccc(CCC(Br)OC(F)(F)F)cc1 437.4, Cl-Cl in chlorine (ClCl) 242.0
Formed: C-Cl in Fc1ccc(Cl)cc1 405.7, C-Cl in FC(F)(F)OC(Br)CCCl 354.5
ΔH = 679.4 - 760.2 = -80.8 kJ/mol

O=C(O)C=CC(F)(F)F + hydrogen ([H][H]) -> hydrogen fluoride (F) + O=C(O)C=CC(F)F
Broken: F-C in O=C(O)C=CC(F)(F)F 461.9, H-H in hydrogen ([H][H]) 435.4
Formed: F-H in hydrogen fluoride (F) 570.3, C-H in O=C(O)C=CC(F)F 357.7
ΔH = 897.3 - 928.0 = -30.7 kJ/mol